# Reaction enthalpies from bond strengths (computed, gas phase, 298.15 K, bond dissociation enthalpies in kJ/mol, machine-learned potential, ±2 kJ/mol)

COC(=O)C=CCF + bromine (BrBr) → FCBr + COC(=O)C=CBr; broken C-C in COC(=O)C=CCF 435, Br-Br in bromine (BrBr) 192; formed C-Br in FCBr 292, C-Br in COC(=O)C=CBr 339; ΔH 627 - 631 = -4 kJ/mol

CCC(Cl)[N+](=O)[O-] + hydrogen ([H][H]) → CC(Cl)[N+](=O)[O-] + methane (C); broken C-C in CCC(Cl)[N+](=O)[O-] 384, H-H in hydrogen ([H][H]) 435; formed C-H in CC(Cl)[N+](=O)[O-] 431, C-H in methane (C) 438; ΔH 819 - 869 = -50 kJ/mol

OCc1coc(CO)n1 + hydrogen sulfide (S) → OCS + OCc1cocn1; broken C-C in OCc1coc(CO)n1 453, S-H in hydrogen sulfide (S) 380; formed C-S in OCS 305, C-H in OCc1cocn1 498; ΔH 833 - 803 = 30 kJ/mol